## Computed reaction enthalpies from bond strengths (gas phase, 298.15 K, bond dissociation enthalpies in kJ/mol, machine-learned potential, ±2 kJ/mol)

CSCC(O)CC(C)(C)C + water, O -> CSCC(O)O + neopentane, CC(C)(C)C: ΔH 7.5 kJ/mol
  broken: C-C in CSCC(O)CC(C)(C)C 352.8, O-H in water, O 496.4
  formed: C-O in CSCC(O)O 412.8, C-H in neopentane, CC(C)(C)C 428.9

CSCC(O)CN(C)C + methane, C -> CC(O)CN(C)C + dimethyl sulfide, CSC: ΔH 12.9 kJ/mol
  broken: C-C in CSCC(O)CN(C)C 325.7, C-H in methane, C 438.0
  formed: C-C in CC(O)CN(C)C 359.7, C-H in dimethyl sulfide, CSC 391.1